Calculated conformers (isolated molecules, atoms numbered as in the SMILES, hydrogens last, ±0.4 kJ/mol)

**CS[C@@H]1COC(=O)[C@H]1OC(C)=O**

conformer: shape | ΔE (kJ/mol)
- 1: C1-S2-C3-C4 70°; C6-C8-O9-C10 -134°; C8-O9-C10-C11 -178° | 0.00
- 2: C1-S2-C3-C4 -169°; C6-C8-O9-C10 53°; C8-O9-C10-C11 -175° | 3.55
- 3: C1-S2-C3-C4 -169°; C6-C8-O9-C10 -93°; C8-O9-C10-C11 172° | 3.67
- 4: C1-S2-C3-C4 -74°; C6-C8-O9-C10 -101°; C8-O9-C10-C11 176° | 5.46
- 5: C1-S2-C3-C4 -71°; C6-C8-O9-C10 54°; C8-O9-C10-C11 -176° | 6.29

**CS[C@@H]1COC(=O)[C@H]1P(C)C**

- 1: C1-S2-C3-C4 58°; C6-C8-P9-C10 38° | 0.00
- 2: C1-S2-C3-C4 59°; C6-C8-P9-C10 -67° | 0.61
- 3: C1-S2-C3-C4 -71°; C6-C8-P9-C10 37° | 2.58
- 4: C1-S2-C3-C4 -71°; C6-C8-P9-C10 -67° | 3.20
- 5: C1-S2-C3-C4 -176°; C6-C8-P9-C10 -66° | 3.46

**CS[C@@H]1COC(=O)[C@@H]1S(C)(=O)=O**

- 1: C1-S2-C3-C4 -171°; C6-C8-S9-C10 55° | 0.00
- 2: C1-S2-C3-C4 54°; C6-C8-S9-C10 60° | 5.08
- 3: C1-S2-C3-C4 -69°; C6-C8-S9-C10 64° | 5.74
- 4: C1-S2-C3-C4 -143°; C6-C8-S9-C10 -39° | 7.36
- 5: C1-S2-C3-C4 -165°; C6-C8-S9-C10 64° | 10.59

**CS[C@@H]1COC(=O)[C@H]1S(C)(=O)=O**

- 1: C1-S2-C3-C4 -173°; C6-C8-S9-C10 -62° | 0.00
- 2: C1-S2-C3-C4 56°; C6-C8-S9-C10 -64° | 1.53
- 3: C1-S2-C3-C4 -149°; C6-C8-S9-C10 -60° | 3.49
- 4: C1-S2-C3-C4 -73°; C6-C8-S9-C10 -64° | 3.66
- 5: C1-S2-C3-C4 -65°; C6-C8-S9-C10 -65° | 13.60